Computed bond lengths and angles (isolated molecules, atoms numbered as in the SMILES, hydrogens last):

CC(=O)c1ccc(N(C)C)o1:

bond,length (Å)
C1-C2,1.507
C2=O3,1.219
C2-C4,1.457
C4:C5,1.361
C5:C6,1.421
C6:C7,1.373
C7-N8,1.370
N8-C9,1.454
N8-C10,1.448
C7:O11,1.348
O11:C4,1.383
C1-H12,1.085
C1-H13,1.090
C1-H14,1.089
C5-H15,1.075
C6-H16,1.074
C9-H17,1.085
C9-H18,1.096
C9-H19,1.087
C10-H20,1.088
C10-H21,1.087
C10-H22,1.096

angle,value (degrees)
C1-C2-O3,122.4
C1-C2-C4,117.3
O3-C2-C4,120.4
C2-C4-C5,132.4
C2-C4-O11,118.2
C5-C4-O11,109.4
C4-C5-C6,107.2
C5-C6-C7,105.6
C6-C7-N8,132.5
C6-C7-O11,110.9
N8-C7-O11,116.5
C7-N8-C9,116.7
C7-N8-C10,114.4
C9-N8-C10,114.6

O=C1C[C@@H](OC(F)(F)F)CO1:

bond,length (Å)
O1=C2,1.192
C2-C3,1.517
C3-C4,1.511
C4-O5,1.441
O5-C6,1.339
C6-F7,1.341
C6-F8,1.338
C6-F9,1.316
C4-C10,1.525
C10-O11,1.430
O11-C2,1.359
C3-H12,1.090
C3-H13,1.084
C4-H14,1.087
C10-H15,1.084
C10-H16,1.091

angle,value (degrees)
O1-C2-C3,128.3
O1-C2-O11,122.7
C3-C2-O11,109.0
C2-C3-C4,103.8
C3-C4-O5,107.0
C3-C4-C10,102.1
O5-C4-C10,110.4
C4-O5-C6,115.2
O5-C6-F7,112.6
O5-C6-F8,112.2
O5-C6-F9,108.5
F7-C6-F8,106.3
F7-C6-F9,108.6
F8-C6-F9,108.5